**Computed enthalpies of homolysis (gas phase, 298.15 K, from a machine-learned potential, ±0.02 eV)**

CC1CCCCC1C(N)=O

bond	radicals formed	enthalpy of homolysis (eV)
N-H	CC1CCCCC1C([NH])=O + hydrogen atom, [H]	4.867
C-H	[CH2]C1CCCCC1C(N)=O + hydrogen atom, [H]	4.418
C-H	CC1CCC[CH]C1C(N)=O + hydrogen atom, [H]	4.333
C-H	CC1C[CH]CCC1C(N)=O + hydrogen atom, [H]	4.302
C-H	CC1[CH]CCCC1C(N)=O + hydrogen atom, [H]	4.297
C-H	CC1CC[CH]CC1C(N)=O + hydrogen atom, [H]	4.292
C-N	CC1CCCCC1[C]=O + amino radical, [NH2]	4.272
C-H	C[C]1CCCCC1C(N)=O + hydrogen atom, [H]	4.266
C-H	CC1CCCC[C]1C(N)=O + hydrogen atom, [H]	4.091
C-C	methyl radical, [CH3] + NC(=O)C1[CH]CCCC1	3.900
C-C	CC1[CH]CCCC1 + N[C]=O	3.767

NCC1CCCC(CO)C1

bond	radicals formed	enthalpy of homolysis (eV)
O-H	NCC1CCCC(C[O])C1 + hydrogen atom, [H]	4.523
C-H	NCC1[CH]CCC(CO)C1 + hydrogen atom, [H]	4.322
N-H	[NH]CC1CCCC(CO)C1 + hydrogen atom, [H]	4.312
C-H	NCC1[CH]C(CO)CCC1 + hydrogen atom, [H]	4.302
C-H	NCC1CC[CH]C(CO)C1 + hydrogen atom, [H]	4.299
C-H	NCC1C[CH]CC(CO)C1 + hydrogen atom, [H]	4.291
C-H	NC[C]1CCCC(CO)C1 + hydrogen atom, [H]	4.231
C-H	NCC1CCC[C](CO)C1 + hydrogen atom, [H]	4.227
C-H	NCC1CCCC([CH]O)C1 + hydrogen atom, [H]	4.129
C-O	[CH2]C1CCCC(CN)C1 + hydroxyl radical, [OH]	4.102
C-H	N[CH]C1CCCC(CO)C1 + hydrogen atom, [H]	4.002
C-C	NCC1C[CH]CCC1 + [CH2]O	3.729
C-N	amino radical, [NH2] + [CH2]C1CCCC(CO)C1	3.711
C-C	[CH2]N + OCC1C[CH]CCC1	3.539

CC(CO)OC(=O)CS(C)=O

bond	radicals formed	enthalpy of homolysis (eV)
O-H	CC(C[O])OC(=O)CS(C)=O + hydrogen atom, [H]	4.753
C-O	CC([O])CO + CS(=O)C[C]=O	4.544
C-H	[CH2]C(CO)OC(=O)CS(C)=O + hydrogen atom, [H]	4.486
C-H	[CH2]S(=O)CC(=O)OC(C)CO + hydrogen atom, [H]	4.449
C-H	C[C](CO)OC(=O)CS(C)=O + hydrogen atom, [H]	4.357
C-O	[CH2]C(C)OC(=O)CS(C)=O + hydroxyl radical, [OH]	4.334
C-H	CC(CO)OC(=O)[CH]S(C)=O + hydrogen atom, [H]	4.331
C-O	C[CH]CO + CS(=O)CC([O])=O	4.252
C-C	CC(CO)O[C]=O + [CH2]S(C)=O	4.137
C-H	CC([CH]O)OC(=O)CS(C)=O + hydrogen atom, [H]	4.129
C-C	methyl radical, [CH3] + CS(=O)CC(=O)O[CH]CO	4.032
C-C	C[CH]OC(=O)CS(C)=O + [CH2]O	3.964
C-S	CC(CO)OC(=O)C[S]=O + methyl radical, [CH3]	2.505
C-S	[CH2]C(=O)OC(C)CO + C[S]=O	2.291

CN(C)CC(O)CN

bond	radicals formed	enthalpy of homolysis (eV)
O-H	CN(C)CC([O])CN + hydrogen atom, [H]	4.605
N-H	CN(C)CC(O)C[NH] + hydrogen atom, [H]	4.354
C-O	CN(C)C[CH]CN + hydroxyl radical, [OH]	4.300
C-H	CN(C)[CH]C(O)CN + hydrogen atom, [H]	4.058
C-H	CN(C)C[C](O)CN + hydrogen atom, [H]	4.054
C-H	[CH2]N(C)CC(O)CN + hydrogen atom, [H]	4.052
C-H	CN(C)CC(O)[CH]N + hydrogen atom, [H]	3.991
C-N	[CH2]C(O)CN(C)C + amino radical, [NH2]	3.797
C-N	C[N]C + [CH2]C(O)CN	3.513
C-C	CN(C)C[CH]O + [CH2]N	3.436
C-C	[CH2]N(C)C + NC[CH]O	3.394
C-N	methyl radical, [CH3] + C[N]CC(O)CN	3.391

C#Cc1ccc2cccc(C(N)=O)c2c1

bond	radicals formed	enthalpy of homolysis (eV)
C-C	[C]#C + NC(=O)c1cccc2cc[c]cc12	6.055
C-H	[C]#Cc1ccc2cccc(C(N)=O)c2c1 + hydrogen atom, [H]	5.663
C-H	C#Cc1[c]cc2cccc(C(N)=O)c2c1 + hydrogen atom, [H]	4.946
C-H	C#Cc1c[c]c2cccc(C(N)=O)c2c1 + hydrogen atom, [H]	4.912
C-H	C#Cc1ccc2[c]ccc(C(N)=O)c2c1 + hydrogen atom, [H]	4.910
C-H	C#Cc1ccc2c[c]cc(C(N)=O)c2c1 + hydrogen atom, [H]	4.904
C-H	C#Cc1[c]c2c(C(N)=O)cccc2cc1 + hydrogen atom, [H]	4.864
C-H	C#Cc1ccc2cc[c]c(C(N)=O)c2c1 + hydrogen atom, [H]	4.836
N-H	C#Cc1ccc2cccc(C([NH])=O)c2c1 + hydrogen atom, [H]	4.800
C-C	C#Cc1ccc2ccc[c]c2c1 + N[C]=O	4.295
C-N	C#Cc1ccc2cccc([C]=O)c2c1 + amino radical, [NH2]	4.196

CS(=O)(=O)CC(O)Cc1ccccc1

bond	radicals formed	enthalpy of homolysis (eV)
C-H	CS(=O)(=O)CC(O)Cc1cc[c]cc1 + hydrogen atom, [H]	4.905
C-H	CS(=O)(=O)CC(O)Cc1c[c]ccc1 + hydrogen atom, [H]	4.891
C-H	CS(=O)(=O)CC(O)Cc1[c]cccc1 + hydrogen atom, [H]	4.886
O-H	CS(=O)(=O)CC([O])Cc1ccccc1 + hydrogen atom, [H]	4.717
C-C	[CH2]C(O)CS(C)(=O)=O + phenyl radical, [c]1ccccc1	4.570
C-H	[CH2]S(=O)(=O)CC(O)Cc1ccccc1 + hydrogen atom, [H]	4.548
C-H	CS(=O)(=O)[CH]C(O)Cc1ccccc1 + hydrogen atom, [H]	4.439
C-O	CS(=O)(=O)C[CH]Cc1ccccc1 + hydroxyl radical, [OH]	4.158
C-H	CS(=O)(=O)CC(O)[CH]c1ccccc1 + hydrogen atom, [H]	4.006
C-C	[CH2]S(C)(=O)=O + O[CH]Cc1ccccc1	4.000
C-H	CS(=O)(=O)C[C](O)Cc1ccccc1 + hydrogen atom, [H]	3.971
C-S	C[S](=O)=O + [CH2]C(O)Cc1ccccc1	3.246
C-C	CS(=O)(=O)C[CH]O + benzyl radical, [CH2]c1ccccc1	3.185
C-S	methyl radical, [CH3] + O=[S](=O)CC(O)Cc1ccccc1	3.156

phenol, Oc1ccccc1

bond	radicals formed	enthalpy of homolysis (eV)
C-H	Oc1cc[c]cc1 + hydrogen atom, [H]	4.931
C-H	Oc1[c]cccc1 + hydrogen atom, [H]	4.910
C-H	Oc1c[c]ccc1 + hydrogen atom, [H]	4.884
C-O	hydroxyl radical, [OH] + phenyl radical, [c]1ccccc1	4.829
O-H	phenoxy radical, [O]c1ccccc1 + hydrogen atom, [H]	3.799

NC(=O)c1ccc(CCO)cc1

bond	radicals formed	enthalpy of homolysis (eV)
C-H	NC(=O)c1c[c]c(CCO)cc1 + hydrogen atom, [H]	4.888
C-H	NC(=O)c1[c]cc(CCO)cc1 + hydrogen atom, [H]	4.804
N-H	[NH]C(=O)c1ccc(CCO)cc1 + hydrogen atom, [H]	4.786
O-H	NC(=O)c1ccc(CC[O])cc1 + hydrogen atom, [H]	4.588
C-C	NC(=O)c1cc[c]cc1 + [CH2]CO	4.527
C-C	N[C]=O + OCCc1cc[c]cc1	4.374
C-N	amino radical, [NH2] + O=[C]c1ccc(CCO)cc1	4.250
C-O	[CH2]Cc1ccc(C(N)=O)cc1 + hydroxyl radical, [OH]	4.143
C-H	NC(=O)c1ccc(C[CH]O)cc1 + hydrogen atom, [H]	4.140
C-H	NC(=O)c1ccc([CH]CO)cc1 + hydrogen atom, [H]	3.893
C-C	[CH2]c1ccc(C(N)=O)cc1 + [CH2]O	3.252